Conformers, calculated (gas phase, atoms numbered as in the SMILES, hydrogens last, ±0.4 kJ/mol):

CS(=O)(=O)[C@H]1[C@H](CO)CCS[C@H]1[C@@H](O)c1ccnnn1

conformer: shape | relative energy (kJ/mol)
1: C1-S2-C5-C6 -174°; C5-C6-C7-O8 -56°; C6-C7-O8-H28 90°; S11-C12-C13-O14 -153°; C12-C13-O14-H35 -83°; S2 on C5 equatorial; C7 on C6 equatorial; C13 on C12 axial; hydrogen bond O8-H···O3 2.02 Å; hydrogen bond O14-H···O4 1.89 Å | 0.00
2: C1-S2-C5-C6 91°; C5-C6-C7-O8 -57°; C6-C7-O8-H28 -76°; S11-C12-C13-O14 -112°; C12-C13-O14-H35 -61°; S2 on C5 equatorial; C7 on C6 equatorial; C13 on C12 axial; hydrogen bond O14-H···O4 1.97 Å | 8.55
3: C1-S2-C5-C6 -45°; C5-C6-C7-O8 -53°; C6-C7-O8-H28 88°; S11-C12-C13-O14 93°; C12-C13-O14-H35 145°; S2 on C5 equatorial; C7 on C6 equatorial; C13 on C12 axial; hydrogen bond O8-H···O4 2.05 Å; hydrogen bond O14-H···N20 1.98 Å | 9.58
4: C1-S2-C5-C6 -179°; C5-C6-C7-O8 85°; C6-C7-O8-H28 -87°; S11-C12-C13-O14 -148°; C12-C13-O14-H35 -84°; S2 on C5 equatorial; C7 on C6 equatorial; C13 on C12 axial; hydrogen bond O8-H···O4 1.99 Å; hydrogen bond O14-H···O3 1.86 Å | 12.25

Cc1ccc(P(C)C)cc1/C=C/[C@H]1CNC[C@H](N)[C@H]1/C=N/O

1: C4-C5-P6-C7 -50°; C9-C10-C11-C12 -148°; C11-C12-C13-C14 13°; C16-C17-N18-H44 171°; C17-C19-C20-N21 10°; C12 on C13 axial; N18 on C17 equatorial; C20 on C19 equatorial | 0.00
2: C4-C5-P6-C7 -50°; C9-C10-C11-C12 -151°; C11-C12-C13-C14 117°; C16-C17-N18-H44 171°; C17-C19-C20-N21 4°; C12 on C13 axial; N18 on C17 equatorial; C20 on C19 equatorial | 0.41
3: C4-C5-P6-C7 -172°; C9-C10-C11-C12 -144°; C11-C12-C13-C14 139°; C16-C17-N18-H44 55°; C17-C19-C20-N21 -141°; C12 on C13 axial; N18 on C17 equatorial; C20 on C19 equatorial | 4.10
4: C4-C5-P6-C7 -50°; C9-C10-C11-C12 -33°; C11-C12-C13-C14 -108°; C16-C17-N18-H44 -172°; C17-C19-C20-N21 -113°; C12 on C13 axial; N18 on C17 equatorial; C20 on C19 equatorial | 4.43
5: C4-C5-P6-C7 5°; C9-C10-C11-C12 -34°; C11-C12-C13-C14 -124°; C16-C17-N18-H44 61°; C17-C19-C20-N21 179°; C12 on C13 axial; N18 on C17 equatorial; C20 on C19 equatorial | 4.75

Cc1ccc(P(C)C)cc1/C=C/[C@H]1CNC[C@H](N)[C@@H]1/C=N/O

1: C4-C5-P6-C7 169°; C9-C10-C11-C12 -38°; C11-C12-C13-C14 115°; C16-C17-N18-H44 -35°; C17-C19-C20-N21 121°; C12 on C13 equatorial; N18 on C17 axial; C20 on C19 equatorial | 0.00
2: C4-C5-P6-C7 -50°; C9-C10-C11-C12 31°; C11-C12-C13-C14 119°; C16-C17-N18-H44 -66°; C17-C19-C20-N21 2°; C12 on C13 equatorial; N18 on C17 axial; C20 on C19 equatorial | 8.48
3: C4-C5-P6-C7 -174°; C9-C10-C11-C12 34°; C11-C12-C13-C14 -92°; C16-C17-N18-H44 175°; C17-C19-C20-N21 4°; C12 on C13 equatorial; N18 on C17 axial; C20 on C19 equatorial; hydrogen bond N18-H···N21 2.27 Å | 9.61
4: C4-C5-P6-C7 -56°; C9-C10-C11-C12 -32°; C11-C12-C13-C14 -109°; C16-C17-N18-H44 -72°; C17-C19-C20-N21 99°; C12 on C13 equatorial; N18 on C17 axial; C20 on C19 equatorial | 10.70
5: C4-C5-P6-C7 -2°; C9-C10-C11-C12 -30°; C11-C12-C13-C14 -66°; C16-C17-N18-H44 -173°; C17-C19-C20-N21 5°; C12 on C13 equatorial; N18 on C17 axial; C20 on C19 equatorial | 11.74

Cc1ccc(P(C)C)cc1/C=C\[C@H]1CNC[C@H](N)[C@H]1/C=N/O

1: C4-C5-P6-C7 -159°; C9-C10-C11-C12 45°; C11-C12-C13-C14 123°; C16-C17-N18-H44 60°; C17-C19-C20-N21 -110°; C12 on C13 equatorial; N18 on C17 axial; C20 on C19 axial | 0.00
2: C4-C5-P6-C7 -63°; C9-C10-C11-C12 -56°; C11-C12-C13-C14 169°; C16-C17-N18-H44 66°; C17-C19-C20-N21 -4°; C12 on C13 equatorial; N18 on C17 axial; C20 on C19 axial | 1.20
3: C4-C5-P6-C7 34°; C9-C10-C11-C12 -35°; C11-C12-C13-C14 178°; C16-C17-N18-H44 176°; C17-C19-C20-N21 -5°; C12 on C13 equatorial; N18 on C17 axial; C20 on C19 axial | 2.94
4: C4-C5-P6-C7 -75°; C9-C10-C11-C12 87°; C11-C12-C13-C14 154°; C16-C17-N18-H44 68°; C17-C19-C20-N21 -111°; C12 on C13 equatorial; N18 on C17 axial; C20 on C19 axial | 4.46
5: C4-C5-P6-C7 117°; C9-C10-C11-C12 -78°; C11-C12-C13-C14 -18°; C16-C17-N18-H44 175°; C17-C19-C20-N21 30°; C12 on C13 equatorial; N18 on C17 axial; C20 on C19 axial | 6.94